## Reaction enthalpies from bond strengths, computed (isolated molecules, 298.15 K, bond dissociation enthalpies in kcal/mol, from a machine-learned potential, ±0.6 kcal/mol)

CC(C)(C)c1ccccc1[N+](=O)[O-] + [H][H] -> CC(C)(C)c1ccccc1 + O=[NH+][O-]
Broken: C-N in CC(C)(C)c1ccccc1[N+](=O)[O-] 65.5, H-H in [H][H] 104.1
Formed: C-H in CC(C)(C)c1ccccc1 111.2, N-H in O=[NH+][O-] 70.4
ΔH = 169.6 - 181.6 = -12.0 kcal/mol

CC(C)C1(S)CCCC1S(C)(=O)=O + C -> CC + CCC1(S)CCCC1S(C)(=O)=O
Broken: C-C in CC(C)C1(S)CCCC1S(C)(=O)=O 85.1, C-H in C 104.7
Formed: C-C in CC 90.0, C-H in CCC1(S)CCCC1S(C)(=O)=O 96.5
ΔH = 189.8 - 186.5 = 3.3 kcal/mol

CP(C)CC(N)(O)O + S -> NS + CP(C)CC(O)O
Broken: N-C in CP(C)CC(N)(O)O 91.3, S-H in S 90.9
Formed: N-S in NS 66.6, C-H in CP(C)CC(O)O 95.4
ΔH = 182.2 - 162.0 = 20.2 kcal/mol